# Calculated tautomeric equilibria (isolated molecules, 298.15 K, from a machine-learned potential, ±2 kJ/mol)

tautomer A	tautomer B	ΔH (A to B) (kJ/mol)	ΔG (A to B) (kJ/mol)
COC(=O)COC(=O)NCS	COC(O)=COC(=O)NCS	111.0	111.6
COC(=O)COC(=O)NCS	COC(=O)COC(O)=NCS	80.9	83.2
COC(=O)COC(=O)NCS	COC(O)=COC(O)=NCS	190.9	194.4